Conformers of CC#C[C@@H]1COC(=O)[C@H]1N (calculated, isolated molecules, atoms numbered as in the SMILES, hydrogens last, from a machine-learned potential, ±0.4 kJ/mol)

| conformer | shape | ΔE (kJ/mol) |
| --- | --- | --- |
| 1 | C7-C9-N10-H18 -157° | 0.00 |
| 2 | C7-C9-N10-H18 -62° | 3.74 |
| 3 | C7-C9-N10-H18 -173° | 8.01 |
| 4 | C7-C9-N10-H18 50° | 9.43 |
| 5 | C7-C9-N10-H18 -63° | 11.95 |